Effects of one substituent, calculated (isolated molecules, 298.15 K, from a machine-learned potential, ±0.7 kcal/mol)

Bond dissociation enthalpy:

| substituent | molecule | product | bond dissociation enthalpy (kcal/mol) |
| --- | --- | --- | --- |
| methyl | Cc1ccc2cccc(C(C)(C)C)c2c1 | Cc1ccc2[c]ccc(C(C)(C)C)c2c1 + [H] | 113.1 |
| tert-butyl | CC(C)(C)c1ccc2cccc(C(C)(C)C)c2c1 | CC(C)(C)c1ccc2[c]ccc(C(C)(C)C)c2c1 + [H] | 113.2 |
| chloro | CC(C)(C)c1cccc2ccc(Cl)cc12 | CC(C)(C)c1cc[c]c2ccc(Cl)cc12 + [H] | 113.4 |
| trifluoromethyl | CC(C)(C)c1cccc2ccc(C(F)(F)F)cc12 | CC(C)(C)c1cc[c]c2ccc(C(F)(F)F)cc12 + [H] | 113.5 |
| nitro | CC(C)(C)c1cccc2ccc([N+](=O)[O-])cc12 | CC(C)(C)c1cc[c]c2ccc([N+](=O)[O-])cc12 + [H] | 113.6 |

| substituent | molecule | product | bond dissociation enthalpy (kcal/mol) |
| --- | --- | --- | --- |
| methyl | Cc1cccc(C(=O)NCCc2ccccc2)c1 | Cc1[c]ccc(C(=O)NCCc2ccccc2)c1 + [H] | 112.7 |
| amino | Nc1cccc(C(=O)NCCc2ccccc2)c1 | Nc1[c]ccc(C(=O)NCCc2ccccc2)c1 + [H] | 113.4 |
| mercapto | O=C(NCCc1ccccc1)c1cccc(S)c1 | O=C(NCCc1ccccc1)c1cc[c]c(S)c1 + [H] | 113.5 |
| hydroxy | O=C(NCCc1ccccc1)c1cccc(O)c1 | O=C(NCCc1ccccc1)c1cc[c]c(O)c1 + [H] | 114.2 |
| fluoro | O=C(NCCc1ccccc1)c1cccc(F)c1 | O=C(NCCc1ccccc1)c1cc[c]c(F)c1 + [H] | 115.4 |

Imine formation with methylamine with CN:

| substituent | molecule | product | reaction enthalpy (kcal/mol) |
| --- | --- | --- | --- |
| acetamido | CC(=O)NC(O)C(=O)CP(C)C | CN=C(CP(C)C)C(O)NC(C)=O + O | -2.1 |
| chloromethyl | CP(C)CC(=O)C(O)CCl | CN=C(CP(C)C)C(O)CCl + O | -1.9 |
| propargyl | C#CCC(O)C(=O)CP(C)C | C#CCC(O)C(CP(C)C)=NC + O | -1.4 |
| carboxy | CP(C)CC(=O)C(O)C(=O)O | CN=C(CP(C)C)C(O)C(=O)O + O | -1.2 |
| H | CP(C)CC(=O)CO | CN=C(CO)CP(C)C + O | 1.9 |